Bond strengths (computed, gas phase, 298.15 K, ±0.4 kcal/mol)

[C-]#[N+]CC(C)C

| bond | radicals formed | bond dissociation enthalpy (kcal/mol) |
| --- | --- | --- |
| C-H | [C-]#[N+]CC([CH2])C + [H] | 102.1 |
| C-H | [C-]#[N+]C[C](C)C + [H] | 98.2 |
| C-H | [C-]#[N+][CH]C(C)C + [H] | 93.9 |
| C-C | [C-]#[N+]C[CH]C + [CH3] | 90.3 |
| C-C | [C-]#[N+][CH2] + C[CH]C | 84.1 |

[C-]#[N+]CC(F)(F)F

| bond | radicals formed | bond dissociation enthalpy (kcal/mol) |
| --- | --- | --- |
| C-F | [C-]#[N+]C[C](F)F + [F] | 126.8 |
| C-H | [C-]#[N+][CH]C(F)(F)F + [H] | 96.9 |
| C-C | [C-]#[N+][CH2] + F[C](F)F | 89.6 |

[C-]#[N+]CC=C

| bond | radicals formed | bond dissociation enthalpy (kcal/mol) |
| --- | --- | --- |
| C-H | [C-]#[N+]CC=[CH] + [H] | 112.5 |
| C-H | [C-]#[N+]C[C]=C + [H] | 110.5 |
| C-C | [C-]#[N+][CH2] + [CH]=C | 95.0 |
| C-H | [C-]#[N+][CH]C=C + [H] | 81.4 |

[C-]#[N+]CCCO

| bond | radicals formed | bond dissociation enthalpy (kcal/mol) |
| --- | --- | --- |
| O-H | [C-]#[N+]CCC[O] + [H] | 105.7 |
| C-H | [C-]#[N+]C[CH]CO + [H] | 102.5 |
| C-H | [C-]#[N+]CC[CH]O + [H] | 95.9 |
| C-O | [C-]#[N+]CC[CH2] + [OH] | 95.3 |
| C-H | [C-]#[N+][CH]CCO + [H] | 94.5 |
| C-C | [C-]#[N+]C[CH2] + [CH2]O | 89.2 |
| C-C | [C-]#[N+][CH2] + [CH2]CO | 86.2 |

[C-]#[N+]CCF

| bond | radicals formed | bond dissociation enthalpy (kcal/mol) |
| --- | --- | --- |
| C-F | [C-]#[N+]C[CH2] + [F] | 112.2 |
| C-H | [C-]#[N+]C[CH]F + [H] | 101.0 |
| C-H | [C-]#[N+][CH]CF + [H] | 94.9 |
| C-C | [C-]#[N+][CH2] + [CH2]F | 85.0 |

[C-]#[N+]CCN

| bond | radicals formed | bond dissociation enthalpy (kcal/mol) |
| --- | --- | --- |
| N-H | [C-]#[N+]CC[NH] + [H] | 100.8 |
| C-H | [C-]#[N+][CH]CN + [H] | 94.3 |
| C-H | [C-]#[N+]C[CH]N + [H] | 92.5 |
| C-N | [C-]#[N+]C[CH2] + [NH2] | 88.0 |
| C-C | [C-]#[N+][CH2] + [CH2]N | 78.5 |

[C-]#[N+]CCl

| bond | radicals formed | bond dissociation enthalpy (kcal/mol) |
| --- | --- | --- |
| C-H | [C-]#[N+][CH]Cl + [H] | 91.6 |
| C-Cl | [C-]#[N+][CH2] + [Cl] | 73.4 |

[C-]#[N+]CF

| bond | radicals formed | bond dissociation enthalpy (kcal/mol) |
| --- | --- | --- |
| C-F | [C-]#[N+][CH2] + [F] | 104.2 |
| C-H | [C-]#[N+][CH]F + [H] | 95.2 |